Computed conformers (gas phase, atoms numbered as in the SMILES, hydrogens last, ±0.1 kcal/mol):

NN[C@@H]1CCCCCN1/C=N\c1ccccc1O

| conformer | shape | energy above the lowest (kcal/mol) |
| --- | --- | --- |
| 1 | H19-N1-N2-C3 -38°; N1-N2-C3-C4 -72°; C8-N9-C10-N11 -178°; C10-N11-C12-C13 77°; C16-C17-O18-H38 172°; hydrogen bond O18-H···N11 2.15 Å | 0.00 |
| 2 | H19-N1-N2-C3 -31°; N1-N2-C3-C4 179°; C8-N9-C10-N11 23°; C10-N11-C12-C13 65°; C16-C17-O18-H38 171°; hydrogen bond O18-H···N11 2.12 Å | 0.44 |
| 3 | H19-N1-N2-C3 -84°; N1-N2-C3-C4 179°; C8-N9-C10-N11 -2°; C10-N11-C12-C13 110°; C16-C17-O18-H38 168°; hydrogen bond O18-H···N11 2.23 Å | 2.27 |
| 4 | H19-N1-N2-C3 144°; N1-N2-C3-C4 57°; C8-N9-C10-N11 12°; C10-N11-C12-C13 76°; C16-C17-O18-H38 173°; hydrogen bond O18-H···N11 2.14 Å | 3.13 |
| 5 | H19-N1-N2-C3 -151°; N1-N2-C3-C4 -61°; C8-N9-C10-N11 -36°; C10-N11-C12-C13 -54°; C16-C17-O18-H38 -172°; hydrogen bond O18-H···N11 2.10 Å | 5.30 |

C=CC/N=C\C1CCC1

| conformer | shape | energy above the lowest (kcal/mol) |
| --- | --- | --- |
| 1 | C1-C2-C3-N4 -129°; C2-C3-N4-C5 117°; N4-C5-C6-C7 -73° | 0.00 |
| 2 | C1-C2-C3-N4 -6°; C2-C3-N4-C5 105°; N4-C5-C6-C7 -70° | 0.01 |
| 3 | C1-C2-C3-N4 -127°; C2-C3-N4-C5 98°; N4-C5-C6-C7 82° | 0.12 |
| 4 | C1-C2-C3-N4 0°; C2-C3-N4-C5 179°; N4-C5-C6-C7 -179° | 0.42 |

C(=N/c1nncc2nnccc12)/[C@@H]1CNSC1

| conformer | shape | energy above the lowest (kcal/mol) |
| --- | --- | --- |
| 1 | C1-N2-C3-N4 52°; N2-C1-C13-C14 -105° | 0.00 |
| 2 | C1-N2-C3-N4 -52°; N2-C1-C13-C14 -133° | 0.57 |
| 3 | C1-N2-C3-N4 51°; N2-C1-C13-C14 32° | 2.36 |